Tautomers (computed, gas phase, 298.15 K, ±1.5 to 4 kJ/mol)

tautomer A: tautomer B; ΔH (A to B) (kJ/mol); ΔG (A to B) (kJ/mol)
- C=CC1=CC(=Cc2ccccc2)NC=C1: C=Cc1ccnc(Cc2ccccc2)c1; -65.9; -66.9
- O=[N+]([O-])C1CC(C(F)(F)F)CC=C1O: O=C1CCC(C(F)(F)F)CC1[N+](=O)[O-]; -21.6; -22.6
- [O-][N+](O)=C1CC(C(F)(F)F)CC=C1O: O=C1CCC(C(F)(F)F)CC1[N+](=O)[O-]; -44.8; -45.3
- O=C1CCC(C(F)(F)F)CC1=[N+]([O-])O: O=C1CCC(C(F)(F)F)CC1[N+](=O)[O-]; -3.7; -6.5
- O=[N+]([O-])C1=C(O)CCC(C(F)(F)F)C1: O=C1CCC(C(F)(F)F)CC1[N+](=O)[O-]; 11.5; 9.0
- C#Cc1c[nH]ccc1=N: C#Cc1cnccc1N; -68.8; -68.3
- COC(=O)N1CC(=C(O)OC)C=C1O: COC(=O)C1CC(=O)N(C(=O)OC)C1; -156.9; -156.0
- COC(=O)N1CC(=C(O)OC)CC1=O: COC(=O)C1CC(=O)N(C(=O)OC)C1; -113.4; -110.5
- COC(=O)C1C=C(O)N(C(=O)OC)C1: COC(=O)C1CC(=O)N(C(=O)OC)C1; -59.5; -61.2
- O=C(OCOc1nnn[nH]1)c1cncc(N=C(O)C2CCCC2)c1: O=C(OCOc1nnn[nH]1)c1cncc(NC(=O)C2CCCC2)c1; -47.5; -48.6
- O=C(OCOc1nn[nH]n1)c1cncc(NC(=O)C2CCCC2)c1: O=C(OCOc1nnn[nH]1)c1cncc(NC(=O)C2CCCC2)c1; -2.4; -1.9
- O=C(OCOc1nn[nH]n1)c1cncc(NC(O)=C2CCCC2)c1: O=C(OCOc1nnn[nH]1)c1cncc(NC(=O)C2CCCC2)c1; -87.8; -87.3
- O=C(OCOc1nn[nH]n1)c1cncc(N=C(O)C2CCCC2)c1: O=C(OCOc1nnn[nH]1)c1cncc(NC(=O)C2CCCC2)c1; -42.7; -43.7
- N=C(O)C1CCC(Br)C1: NC(=O)C1CCC(Br)C1; -50.0; -53.1
- NC(O)=C1CCC(Br)C1: NC(=O)C1CCC(Br)C1; -94.0; -95.7
- CCC1=CC(F)=CC(=S)C1: CCc1cc(F)cc(S)c1; -90.8; -92.1
- CCC1=CC(=S)CC(F)=C1: CCc1cc(F)cc(S)c1; -93.4; -93.9
- CC=C1C=C(F)CC(=S)C1: CCc1cc(F)cc(S)c1; -118.9; -119.6
- NCc1cc(Cl)n[nH]1: NCc1cc(Cl)[nH]n1; 10.8; 9.3
- C=C(O)OCCC(O)Br: CC(=O)OCCC(O)Br; -110.6; -109.7
- CC(C)C1(C(O)=C2CCCCC2)CCCOC1: CC(C)C1(C(=O)C2CCCCC2)CCCOC1; -34.3; -38.3
- N=C(O)c1ccncc1: NC(=O)c1ccncc1; -47.1; -48.6
- N#CC1Cc2[nH]c(F)nc21: N#CC1Cc2nc(F)[nH]c21; 0.3; 0.7